# Isomers (computed, gas phase, 298.15 K)

## C5H13NO (±0.3 kcal/mol)

isomer: enthalpy above the lowest of these (kcal/mol)
CN(C)CCCO: 20.3
NCCCCCO: 12.2
CC[C@H](N)CCO: 7.6
CCC[C@H](O)CN: 6.8
CCC(N)(O)CC: 0.0

## C9H13NO (±0.2 kcal/mol)

C=C[C@H](C#N)C[C@@H](C=C)OC: 0.4
C=C[C@H](C#N)C[C@H](C=C)OC: 0.0

## C7H15NO (±0.4 kcal/mol)

COC/C=N/CC(C)C: 15.3
COC/N=C/CC(C)C: 11.9
CC(C)C/C=N/CCO: 2.4
CC(C)C/N=C/CCO: 0.3
CC(C)(C)C/C=N/CO: 0.0

## C15H24N2 (±0.7 kcal/mol)

C(#CN1CC[C@H]2CCCC[C@@H]21)[C@@H]1CCCNC1: 51.3
CC(C)(C)C1CN(CCCc2ccncc2)C1: 30.4
CC(C)(C)CN(c1ccccc1)[C@H]1CCCN1: 16.5
C[C@H](C1CCCCCC1)[C@@H](N)c1cccnc1: 10.8
c1c[nH]c(CCC[C@H]2CC[C@H]3NCCC[C@H]23)c1: 10.4
C[C@H](n1ccnc1)[C@]12CCCCC[C@H]1CCC2: 8.1
CC(C)[C@]1(C(C)(C)C)CCCc2ncncc21: 7.2
CC(C)c1cnc2c(c1)C[C@H](C(C)(C)C)NC2: 0.0

## C10H15NO (±0.2 kcal/mol)

CC(=O)/C=C/C=C\C=C/N(C)C: 6.2
CC(=O)/C=C/C=C/C=C\N(C)C: 4.4
CC(=O)/C=C/C=C\C=C\N(C)C: 1.1
CC(=O)/C=C/C=C/C=C/N(C)C: 0.0

## C9H16N2O (±0.5 kcal/mol)

CN(C)c1cc(C(C)(C)C)on1: 47.7
CN(C)c1cc(C(C)(C)C)no1: 47.7
C1C[C@]23CC[C@H]2NCO[C@H]3CN1: 44.0
CN(C)[C@H]1CC(=O)N(C2CC2)C1: 38.6
COCc1cc(C(C)(C)C)[nH]n1: 33.4
CC(C)(C)CCCc1nnco1: 27.1
CN(C)c1coc(C(C)(C)C)n1: 25.4
CN(C)c1nc(C(C)(C)C)co1: 22.0
CC(=O)[C@H]1C[C@@H]2NCC[C@@H]2CN1: 22.0
N[C@H]1C[C@H]2CCC[C@H]2CN1C=O: 4.7
NC(=O)[C@H]1CCC[C@@H]2CNC[C@@H]21: 1.7
NC(=O)[C@H]1CC[C@@H]2CCN[C@@H]2C1: 0.0

## C6H9F3S (±0.5 kcal/mol)

FC[C@H](F)[C@H]1C[C@@H](F)CS1: 20.8
FC(F)(F)C1CCSCC1: 0.0

## C7H9NS2 (±0.5 kcal/mol)

C=C[C@]1(S)C[C@]1(C#N)SC: 22.0
CSc1csc(C2CC2)n1: 0.6
CSc1nc(C2CC2)cs1: 0.0